Proton affinities (computed, gas phase, 298.15 K, from a machine-learned potential, ±0.03 eV)

NC(=O)C1CCC=CC1Cc1ccccc1:

| ion formed | atom | proton affinity (eV) |
| --- | --- | --- |
| NC(=[OH+])C1CCC=CC1Cc1ccccc1 | O | 9.548 |

NC1C=CCCC1c1ccc(C(F)(F)F)cc1:

| ion formed | atom | proton affinity (eV) |
| --- | --- | --- |
| [NH3+]C1C=CCCC1c1ccc(C(F)(F)F)cc1 | N | 9.652 |

NC1C=CCCC1c1ccc([N+](=O)[O-])cc1:

| ion formed | atom | proton affinity (eV) |
| --- | --- | --- |
| [NH3+]C1C=CCCC1c1ccc([N+](=O)[O-])cc1 | N | 9.538 |

NC1CCC=CC1Cl:

| ion formed | atom | proton affinity (eV) |
| --- | --- | --- |
| [NH3+]C1CCC=CC1Cl | N | 9.544 |

NCC1C=CCCC1:

| ion formed | atom | proton affinity (eV) |
| --- | --- | --- |
| [NH3+]CC1C=CCCC1 | N | 9.713 |

NCC1CC=CCC1:

| ion formed | atom | proton affinity (eV) |
| --- | --- | --- |
| [NH3+]CC1CC=CCC1 | N | 9.666 |

Nc1ccc(C2C=CCCC2CO)cc1:

| ion formed | atom | proton affinity (eV) |
| --- | --- | --- |
| [NH3+]c1ccc(C2C=CCCC2CO)cc1 | N | 9.312 |
| Nc1ccc(C2C=CCCC2C[OH2+])cc1 | O | 8.911 |

Nc1ccc(C2CCC=CC2[SiH3])cc1:

| ion formed | atom | proton affinity (eV) |
| --- | --- | --- |
| [NH3+]c1ccc(C2CCC=CC2[SiH3])cc1 | N | 9.229 |